Computed reaction enthalpies from bond strengths (isolated molecules, 298.15 K, bond dissociation enthalpies in kcal/mol, machine-learned potential, ±0.6 kcal/mol)

COC(=O)c1ccc(S(C)=O)o1 + Cl -> CCl + CS(=O)c1ccc(C(=O)O)o1: ΔH -2.3 kcal/mol
  broken: C-O in COC(=O)c1ccc(S(C)=O)o1 89.4, Cl-H in Cl 103.0
  formed: C-Cl in CCl 83.6, O-H in CS(=O)c1ccc(C(=O)O)o1 111.1

COCc1ccc(-c2ccco2)o1 + [H][H] -> OCc1ccc(-c2ccco2)o1 + C: ΔH -22.3 kcal/mol
  broken: O-C in COCc1ccc(-c2ccco2)o1 84.5, H-H in [H][H] 104.1
  formed: O-H in OCc1ccc(-c2ccco2)o1 106.2, C-H in C 104.7